**Geometry (calculated, gas phase, Å, at the energy minimum)**

23
C7H11NO4
C 0.225 -0.211 2.736
O -1.604 0.580 -0.100
C 2.158 1.249 2.226
C -0.998 0.511 -2.465
O 0.525 -1.390 -2.285
C -0.851 -0.181 0.671
H 1.038 0.375 -3.113
C 1.688 -0.133 2.324
H -2.959 0.409 -1.577
H -1.377 0.146 -3.422
H -0.077 -1.253 2.810
H -1.004 1.602 -2.498
O -0.431 -1.287 0.415
C -1.956 0.037 -1.395
H 0.059 0.296 3.681
H 1.831 -0.629 1.366
O -0.620 0.474 1.808
H 0.232 -1.691 -1.418
H 0.860 0.440 -1.368
N 2.519 2.344 2.152
H -1.980 -1.048 -1.328
C 0.430 0.019 -2.284
H 2.292 -0.658 3.063
SMILES: N#CCCOC(=O)OCCCO